Computed positions (Å), relaxed molecules. Atoms in the order of the SMILES, hydrogens last

COC(CN)(CCc1ccccc1)OC

Positions:
C1 1.092 -2.886 2.097
O2 0.830 -1.612 1.537
C3 -0.311 -1.520 0.711
C4 -0.277 -2.542 -0.419
N5 -1.350 -2.271 -1.370
C6 -0.338 -0.079 0.222
C7 0.777 0.261 -0.765
C8 0.752 1.722 -1.116
C9 -0.019 2.182 -2.183
C10 -0.088 3.538 -2.483
C11 0.616 4.458 -1.713
C12 1.389 4.012 -0.645
C13 1.453 2.655 -0.351
O14 -1.483 -1.855 1.433
C15 -1.797 -0.995 2.515
H16 0.189 -3.327 2.519
H17 1.821 -2.727 2.887
H18 1.517 -3.571 1.361
H19 0.683 -2.459 -0.930
H20 -0.337 -3.537 0.030
H21 -2.236 -2.347 -0.887
H22 -1.352 -2.972 -2.097
H23 -0.250 0.573 1.092
H24 -1.304 0.107 -0.247
H25 0.648 -0.330 -1.672
H26 1.740 -0.002 -0.323
H27 -0.566 1.466 -2.784
H28 -0.688 3.876 -3.316
H29 0.565 5.513 -1.944
H30 1.942 4.720 -0.045
H31 2.058 2.310 0.479
H32 -2.534 -1.518 3.118
H33 -0.914 -0.789 3.122
H34 -2.224 -0.053 2.169

CC(=O)/C=C\c1ccncc1

Positions:
C1 -0.954 2.041 0.916
C2 -0.752 2.147 -0.572
O3 -0.284 3.140 -1.088
C4 -1.254 1.035 -1.439
C5 -0.902 -0.256 -1.373
C6 0.094 -0.848 -0.471
C7 -0.088 -2.140 0.024
C8 0.860 -2.680 0.882
N9 1.967 -2.037 1.263
C10 2.149 -0.811 0.769
C11 1.259 -0.181 -0.093
H12 -0.760 1.038 1.284
H13 -0.325 2.767 1.423
H14 -2.000 2.272 1.123
H15 -1.940 1.353 -2.214
H16 -1.376 -0.945 -2.063
H17 -0.963 -2.715 -0.247
H18 0.728 -3.677 1.280
H19 3.057 -0.306 1.073
H20 1.487 0.802 -0.480

C=C(C)[C@@H]1CCC=C[C@H]1C1CC1

Positions:
C1 2.097 -0.368 -1.794
C2 1.542 -0.590 -0.600
C3 1.761 -1.883 0.131
C4 0.705 0.466 0.076
C5 1.274 0.863 1.440
C6 0.579 2.111 1.968
C7 -0.911 1.992 1.840
C8 -1.505 1.062 1.091
C9 -0.772 0.064 0.232
C10 -1.464 -0.072 -1.103
C11 -1.442 -1.374 -1.845
C12 -2.718 -0.894 -1.204
H13 1.945 0.567 -2.315
H14 2.712 -1.115 -2.276
H15 0.816 -2.374 0.370
H16 2.358 -2.569 -0.467
H17 2.279 -1.716 1.077
H18 0.724 1.357 -0.563
H19 1.123 0.042 2.147
H20 2.350 1.029 1.359
H21 0.846 2.280 3.014
H22 0.924 2.993 1.420
H23 -1.522 2.698 2.391
H24 -2.587 1.016 1.055
H25 -0.823 -0.916 0.725
H26 -1.436 0.826 -1.712
H27 -0.928 -2.202 -1.380
H28 -1.369 -1.345 -2.921
H29 -3.047 -1.404 -0.309
H30 -3.512 -0.546 -1.845